Enthalpies of isomers of C9H19N3O2S2 (calculated, gas phase, 298.15 K, ±0.3 kcal/mol)

| isomer | enthalpy above the lowest of these (kcal/mol) |
| --- | --- |
| NN[C@H]1CC[C@@H](S(=O)(=O)N[C@H]2CCSC2)C1 | 1.4 |
| NN[C@H]1CC[C@H](S(=O)(=O)N[C@H]2CCSC2)C1 | 1.0 |
| NN[C@H]1CC[C@@H](S(=O)(=O)N[C@@H]2CCSC2)C1 | 0.4 |
| NN[C@H]1CC[C@H](S(=O)(=O)N[C@@H]2CCSC2)C1 | 0.0 |